## Deprotonation enthalpies, computed (gas phase, 298.15 K, machine-learned potential, ±0.5 kcal/mol)

### C#CCCC(O)Br

ion formed: atom; deprotonation enthalpy (kcal/mol)
[C-]#CCCC(O)Br: C; 363.5

### CSCNC(=O)NCN

CSC[N-]C(=O)NCN: N; 350.7
CSCNC(=O)[N-]CN: N; 351.4

### N#CC1(CCO)CCC1

N#CC1(CC[O-])CCC1: O; 363.8

### NC1CCC(F)C(N)C1

[NH-]C1CCC(F)C(N)C1: N; 384.2
[NH-]C1CC(N)CCC1F: N; 388.7